**Computed geometry and vibrations (gas phase, Å, at the energy minimum)**

**O=C(O)[C@H]1C[C@@H](CO)OC1=O, C6H8O5**

Harmonic vibrations (cm^-1): 55, 64, 100, 165, 209, 266, 286, 300, 372, 422, 432, 590, 622, 625, 648, 697, 764, 785, 842, 878, 933, 983, 1005, 1045, 1076, 1121, 1138, 1193, 1225, 1238, 1246, 1274, 1306, 1348, 1378, 1389, 1421, 1426, 1445, 1502, 1508, 1807, 1847, 3036, 3041, 3061, 3092, 3109, 3157, 3542, 3835
Zero-point energy: 387.9 kJ/mol
Entropy at 298.15 K (vibrations below 60 cm^-1 counted as 60): 414.8 J/(mol K)
Rotational constants (GHz): 1.899, 0.787, 0.649

19
C6H8O5
C 1.2904 -0.2278 0.1465
O 0.6966 0.6165 1.1731
C 0.1145 -0.7456 -0.6732
C 2.2848 0.6232 -0.6118
C -1.0140 -0.7458 0.3447
C -2.4147 -0.6014 -0.2357
O -1.3131 0.9213 2.0989
H -1.0210 -1.6724 0.9284
H 2.7363 0.0149 -1.3944
H -2.8778 0.3365 1.3444
C -0.6062 0.3491 1.3090
H 1.8131 -1.0357 0.6624
O -3.3247 -0.0459 0.5652
H 3.0758 0.9492 0.0671
O 1.6685 1.7192 -1.2481
O -2.6806 -1.0089 -1.3306
H 1.3740 2.3280 -0.5668
H 0.3106 -1.7241 -1.0999
H -0.1127 -0.0502 -1.4791

**C=C[C@H](CCO)O/C=C\c1ccncc1, C12H15NO2**

Harmonic vibrations (cm^-1): 13, 29, 48, 68, 83, 103, 150, 183, 199, 229, 254, 290, 310, 344, 389, 407, 441, 508, 528, 580, 603, 659, 677, 727, 749, 770, 807, 849, 860, 885, 928, 940, 952, 974, 982, 1000, 1005, 1008, 1019, 1052, 1091, 1094, 1107, 1114, 1129, 1171, 1216, 1225, 1246, 1260, 1267, 1299, 1308, 1313, 1340, 1366, 1393, 1406, 1442, 1453, 1457, 1462, 1470, 1529, 1531, 1591, 1645, 1692, 1704, 3023, 3031, 3052, 3070, 3106, 3151, 3160, 3162, 3168, 3170, 3189, 3192, 3240, 3249, 3863
Zero-point energy: 656.4 kJ/mol
Entropy at 298.15 K (vibrations below 60 cm^-1 counted as 60): 514.4 J/(mol K)
Rotational constants (GHz): 1.004, 0.297, 0.271

30
C12H15NO2
H -4.4155 3.3583 -1.3829
C 2.3047 -1.5367 -1.1113
H -4.0224 -0.4984 -0.0450
C 0.8903 1.0794 -0.3753
H 0.2365 2.9137 -1.0107
C 1.5165 -2.0815 1.1958
H 2.0235 -1.8444 -3.1688
C -2.3829 2.7468 -1.0790
C 1.6435 -1.4047 -2.2586
C 1.2083 -1.5450 2.5755
H 0.3798 -0.8354 2.5214
N -4.3494 1.4151 -0.7143
H 2.1865 -0.4917 3.8964
H 2.3620 -2.7680 1.2579
H 0.7134 -0.8568 -2.3134
C -0.0931 1.9324 -0.6977
H -1.5662 -0.3369 0.0141
C 1.8555 -0.9798 0.2055
H -1.9715 3.6985 -1.3872
C -3.7558 2.5561 -1.0775
O 2.3861 -0.9069 3.0566
O 0.6794 -0.1799 0.0653
C -2.1514 0.5107 -0.3028
H 3.2359 -2.0913 -1.0785
H 0.9201 -2.3685 3.2331
H 2.6482 -0.3591 0.6345
H 0.6598 -2.6400 0.8150
C -1.5336 1.7076 -0.6837
C -3.5367 0.4239 -0.3380
H 1.9286 1.3824 -0.4464

**O=N[C@H](CO)C[N+](=O)[O-], C3H6N2O4**

Harmonic vibrations (cm^-1): 9, 56, 87, 154, 174, 212, 252, 268, 375, 472, 597, 621, 656, 771, 831, 894, 952, 981, 1037, 1131, 1170, 1192, 1225, 1272, 1291, 1343, 1393, 1416, 1451, 1477, 1524, 1601, 1613, 3031, 3078, 3079, 3116, 3200, 3865
Zero-point energy: 286.3 kJ/mol
Entropy at 298.15 K (vibrations below 60 cm^-1 counted as 60): 405.8 J/(mol K)
Rotational constants (GHz): 2.448, 1.161, 0.993

15
C3H6N2O4
C 0.0896 0.5333 1.2764
H 0.2548 1.5514 0.9165
C -0.1619 -0.4268 -1.0587
H 0.6503 0.3915 2.2026
C 0.6042 -0.4523 0.2468
O 0.0225 -2.6504 0.2570
H -1.2275 -0.5531 -0.9150
O 1.1732 1.3290 -1.7903
N 0.5862 -1.7989 0.8952
H 0.2161 -1.1721 -1.7530
O -1.2876 0.2586 1.4539
H -1.6544 0.8845 2.0795
N 0.0303 0.8970 -1.7233
O -0.9587 1.4547 -2.1652
H 1.6630 -0.2464 0.0776

**C=C(/C=C/C1CCC1)[C@H]1CO1, C10H14O**

Harmonic vibrations (cm^-1): 42, 53, 77, 100, 165, 174, 249, 264, 315, 341, 387, 505, 564, 619, 660, 727, 781, 786, 805, 861, 885, 913, 924, 932, 939, 951, 988, 992, 993, 1039, 1049, 1107, 1110, 1159, 1181, 1186, 1204, 1232, 1256, 1258, 1266, 1281, 1283, 1298, 1307, 1332, 1377, 1436, 1458, 1482, 1491, 1517, 1526, 1658, 1701, 3053, 3054, 3060, 3069, 3110, 3116, 3119, 3127, 3132, 3135, 3144, 3155, 3209, 3255
Zero-point energy: 567.8 kJ/mol
Entropy at 298.15 K (vibrations below 60 cm^-1 counted as 60): 438.7 J/(mol K)
Rotational constants (GHz): 2.642, 0.452, 0.418

25
C10H14O
H -0.1885 0.6149 0.6993
C -0.6211 -0.7356 -0.8536
H -2.1719 2.4481 -1.7945
C -1.9530 -0.2498 -1.2021
C 3.2614 -0.5101 1.6948
H -0.2525 -1.5697 -1.4424
H 3.7169 0.0511 2.5068
C -2.5396 0.8264 -0.3597
H -2.5177 0.6500 0.7107
H 1.7421 -2.1218 2.2197
H 3.3074 0.3906 -0.3953
H -3.6189 -0.3772 -2.4846
O -3.7503 1.4186 -0.8170
C 2.6946 0.2797 0.4965
H 3.9526 -1.2839 1.3648
C 1.8456 -1.0828 1.9150
H 1.2681 -0.4523 2.5918
C -2.6346 -0.7478 -2.2425
C 0.1621 -0.2275 0.1088
H 2.3354 1.2611 0.8079
C 1.5181 -0.7298 0.4403
C -2.5674 2.2202 -0.8127
H -2.2068 -1.5274 -2.8573
H 1.7797 -1.5683 -0.2079
H -2.5621 3.0232 -0.0867

**COc1cnc(Cl)c([N+](=O)[O-])c1, C6H5ClN2O3**

Harmonic vibrations (cm^-1): 48, 67, 128, 151, 166, 212, 250, 315, 344, 373, 405, 429, 507, 529, 597, 669, 684, 736, 773, 814, 898, 944, 968, 1069, 1086, 1174, 1183, 1218, 1234, 1275, 1338, 1387, 1436, 1461, 1497, 1509, 1516, 1590, 1614, 1648, 3030, 3103, 3175, 3192, 3238
Zero-point energy: 298.9 kJ/mol
Entropy at 298.15 K (vibrations below 60 cm^-1 counted as 60): 429.6 J/(mol K)
Rotational constants (GHz): 1.319, 0.612, 0.431

17
C6H5ClN2O3
C -0.1292 0.4080 -0.0592
N 1.4742 2.2264 -0.1420
C 1.2010 0.7977 0.0322
N 1.9045 -1.4253 0.4265
C -2.7244 -0.5960 -0.2506
H -0.8809 1.1633 -0.2231
H -2.5957 -0.0769 -1.2011
C 2.1948 -0.1382 0.2869
C 0.6454 -1.8192 0.3088
O -1.6460 -1.4882 -0.0121
O 0.6800 2.9995 0.3780
H -3.6156 -1.2110 -0.2894
Cl 3.8384 0.3011 0.5154
O 2.4404 2.5442 -0.8113
H 0.4446 -2.8768 0.4152
H -2.8140 0.1321 0.5564
C -0.4176 -0.9407 0.0692

**COC(=O)N[C@H](O)[C@H](c1ccccc1S(C)(=O)=O)S(N)(=O)=O, C11H16N2O7S2**

Harmonic vibrations (cm^-1): 33, 46, 62, 69, 73, 81, 104, 119, 132, 145, 163, 176, 201, 208, 213, 222, 243, 258, 292, 300, 313, 332, 342, 354, 374, 425, 436, 454, 468, 488, 496, 503, 529, 546, 556, 580, 627, 635, 674, 709, 721, 744, 772, 782, 797, 800, 850, 875, 905, 913, 944, 981, 987, 994, 1012, 1018, 1055, 1068, 1084, 1110, 1123, 1148, 1170, 1183, 1186, 1191, 1195, 1209, 1231, 1247, 1260, 1285, 1315, 1337, 1346, 1362, 1364, 1395, 1412, 1457, 1469, 1472, 1477, 1498, 1504, 1511, 1514, 1550, 1608, 1618, 1639, 1757, 3053, 3072, 3108, 3122, 3162, 3162, 3170, 3187, 3193, 3205, 3212, 3220, 3503, 3567, 3628, 3636
Zero-point energy: 763.4 kJ/mol
Entropy at 298.15 K (vibrations below 60 cm^-1 counted as 60): 641.5 J/(mol K)
Rotational constants (GHz): 0.284, 0.258, 0.196

38
C11H16N2O7S2
O -2.4624 -0.9958 -2.4025
H 1.1160 -0.9989 2.8592
H 2.4533 2.6715 -2.7760
S -1.9477 -0.4505 -1.1817
C -0.3354 0.7702 -2.9440
H -2.6332 1.3322 0.2108
H 0.8607 1.7352 -4.4368
C 0.7336 1.5392 -3.3823
O 0.3250 -2.3845 1.9825
H 2.1499 2.2175 -0.3875
H 0.2973 -4.8401 1.1074
S 0.0426 2.2484 1.7437
O -1.1616 2.8092 1.2126
C 1.4615 1.7872 -1.1005
C 1.6259 2.0557 -2.4538
H -3.9585 0.2082 -0.2550
H -1.1947 1.4543 3.4020
O 0.9159 -3.2163 -0.0322
H 0.0951 -4.9403 -0.6640
H -1.0468 0.3553 -3.6422
C 0.4020 1.0038 -0.6326
N -0.2763 1.8586 3.2872
O -1.6356 -1.3406 -0.0956
C 1.6224 -0.0016 1.3236
C -3.0859 0.7614 -0.5970
H 0.4651 1.2922 3.6833
H -0.5180 0.0656 1.0875
O 1.2702 2.9751 1.7342
H -1.0002 -3.9179 0.3092
N 1.7647 -1.2644 0.6184
C 0.9348 -2.2996 0.9309
H -3.3441 1.4131 -1.4271
O 1.6534 -0.2004 2.7057
C 0.3276 0.7092 0.8512
C -0.5041 0.5074 -1.5857
C 0.0099 -4.3032 0.2081
H 2.0994 -1.2353 -0.3294
H 2.4782 0.6188 1.0684